Conformers (computed, isolated molecules, atoms numbered as in the SMILES, hydrogens last, ±0.1 kcal/mol):

C[C@H]([C@H]1CCCOC1)[C@H](O)c1ccccc1O

conformer: shape, relative energy (kcal/mol)
1: C1-C2-C3-C4 176°; C1-C2-C9-O10 64°; C2-C9-O10-H32 49°; C2-C9-C11-C12 -82°; C15-C16-O17-H37 -168°; C2 on C3 axial; hydrogen bond O10-H···O7 1.77 Å; hydrogen bond O17-H···O10 1.75 Å, 0.00
2: C1-C2-C3-C4 -55°; C1-C2-C9-O10 -59°; C2-C9-O10-H32 176°; C2-C9-C11-C12 -106°; C15-C16-O17-H37 -163°; C2 on C3 equatorial; hydrogen bond O17-H···O10 1.90 Å, 1.49
3: C1-C2-C3-C4 -53°; C1-C2-C9-O10 -55°; C2-C9-O10-H32 175°; C2-C9-C11-C12 -104°; C15-C16-O17-H37 -164°; C2 on C3 equatorial; hydrogen bond O17-H···O10 1.89 Å, 1.50
4: C1-C2-C3-C4 65°; C1-C2-C9-O10 65°; C2-C9-O10-H32 46°; C2-C9-C11-C12 -83°; C15-C16-O17-H37 -169°; C2 on C3 axial; hydrogen bond O17-H···O10 1.79 Å, 3.71
5: C1-C2-C3-C4 54°; C1-C2-C9-O10 58°; C2-C9-O10-H32 -67°; C2-C9-C11-C12 -11°; C15-C16-O17-H37 162°; C2 on C3 equatorial; hydrogen bond O17-H···O10 1.83 Å, 3.80

C[C@H]([C@@H]1CCCOC1)[C@H](O)c1ccccc1O

1: C1-C2-C3-C4 71°; C1-C2-C9-O10 -55°; C2-C9-O10-H32 175°; C2-C9-C11-C12 -103°; C15-C16-O17-H37 -164°; C2 on C3 equatorial; hydrogen bond O17-H···O10 1.88 Å, 0.00
2: C1-C2-C3-C4 178°; C1-C2-C9-O10 59°; C2-C9-O10-H32 -67°; C2-C9-C11-C12 -12°; C15-C16-O17-H37 163°; C2 on C3 equatorial; hydrogen bond O17-H···O10 1.83 Å, 1.79
3: C1-C2-C3-C4 73°; C1-C2-C9-O10 -56°; C2-C9-O10-H32 -178°; C2-C9-C11-C12 75°; C15-C16-O17-H37 -4°; C2 on C3 equatorial, 3.13
4: C1-C2-C3-C4 -173°; C1-C2-C9-O10 72°; C2-C9-O10-H32 -83°; C2-C9-C11-C12 -87°; C15-C16-O17-H37 -5°; C2 on C3 equatorial, 3.98
5: C1-C2-C3-C4 69°; C1-C2-C9-O10 -61°; C2-C9-O10-H32 173°; C2-C9-C11-C12 -103°; C15-C16-O17-H37 -164°; hydrogen bond O17-H···O10 1.89 Å, 4.83

C[C@H]([C@@H]1CCCOC1)[C@@H](O)c1ccccc1O

1: C1-C2-C3-C4 84°; C1-C2-C9-O10 -59°; C2-C9-O10-H32 -168°; C2-C9-C11-C12 95°; C15-C16-O17-H37 170°; C2 on C3 equatorial; hydrogen bond O17-H···O10 1.87 Å, 0.00
2: C1-C2-C3-C4 171°; C1-C2-C9-O10 -64°; C2-C9-O10-H32 -48°; C2-C9-C11-C12 89°; C15-C16-O17-H37 166°; C2 on C3 equatorial; hydrogen bond O17-H···O10 1.80 Å, 0.31
3: C1-C2-C3-C4 -169°; C1-C2-C9-O10 -155°; C2-C9-O10-H32 -176°; C2-C9-C11-C12 104°; C15-C16-O17-H37 163°; C2 on C3 equatorial; hydrogen bond O17-H···O10 1.89 Å, 0.50
4: C1-C2-C3-C4 -82°; C1-C2-C9-O10 -180°; C2-C9-O10-H32 176°; C2-C9-C11-C12 -76°; C15-C16-O17-H37 -1°; C2 on C3 equatorial, 2.41
5: C1-C2-C3-C4 68°; C1-C2-C9-O10 60°; C2-C9-O10-H32 -63°; C2-C9-C11-C12 -104°; C15-C16-O17-H37 -3°; C2 on C3 equatorial, 3.09

CC(C)c1ccccc1Cl

1: C1-C2-C4-C5 62°, 0.00
2: C1-C2-C4-C5 -116°, 1.29

C#CCN(C)/C=C\C=C

1: C2-C3-N4-C5 -67°; C3-N4-C6-C7 -150°; C6-C7-C8-C9 -178°, 0.00
2: C2-C3-N4-C5 -62°; C3-N4-C6-C7 68°; C6-C7-C8-C9 -170°, 0.38
3: C2-C3-N4-C5 71°; C3-N4-C6-C7 63°; C6-C7-C8-C9 -172°, 0.87
4: C2-C3-N4-C5 63°; C3-N4-C6-C7 -58°; C6-C7-C8-C9 -19°, 2.49
5: C2-C3-N4-C5 -71°; C3-N4-C6-C7 -143°; C6-C7-C8-C9 47°, 3.00

C[S@](=O)C[C@@H](CC=O)c1ccco1

1: C1-S2-C4-C5 177°; S2-C4-C5-C6 -71°; C4-C5-C6-C7 -67°; C5-C6-C7-O8 -4°; C4-C5-C9-C10 -119°, 0.00
2: C1-S2-C4-C5 87°; S2-C4-C5-C6 168°; C4-C5-C6-C7 -68°; C5-C6-C7-O8 -2°; C4-C5-C9-C10 117°, 1.61
3: C1-S2-C4-C5 170°; S2-C4-C5-C6 66°; C4-C5-C6-C7 -166°; C5-C6-C7-O8 8°; C4-C5-C9-C10 125°, 1.64
4: C1-S2-C4-C5 -84°; S2-C4-C5-C6 161°; C4-C5-C6-C7 -72°; C5-C6-C7-O8 -5°; C4-C5-C9-C10 115°, 2.07
5: C1-S2-C4-C5 174°; S2-C4-C5-C6 69°; C4-C5-C6-C7 67°; C5-C6-C7-O8 -88°; C4-C5-C9-C10 -5°, 2.13